# Computed bond dissociation enthalpies (isolated molecules, 298.15 K, ±0.5 kcal/mol)

## CSc1cccc2cc(F)[nH]c12

bond: radicals formed | bond dissociation enthalpy (kcal/mol)
- C-F: CSc1cccc2c[c][nH]c12 + fluorine atom, [F] | 129.8
- C-H: CSc1cccc2[c]c(F)[nH]c12 + hydrogen atom, [H] | 121.5
- C-H: CSc1[c]ccc2cc(F)[nH]c12 + hydrogen atom, [H] | 113.9
- C-H: CSc1cc[c]c2cc(F)[nH]c12 + hydrogen atom, [H] | 113.4
- C-H: CSc1c[c]cc2cc(F)[nH]c12 + hydrogen atom, [H] | 113.0
- C-H: [CH2]Sc1cccc2cc(F)[nH]c12 + hydrogen atom, [H] | 93.9
- C-S: C[S] + Fc1cc2ccc[c]c2[nH]1 | 88.9
- N-H: CSc1cccc2c1[N]C(F)=C2 + hydrogen atom, [H] | 86.7
- C-S: methyl radical, [CH3] + Fc1cc2cccc([S])c2[nH]1 | 63.5

## N#Cc1ccc(C=CS)cc1

- C-C: [C]#N + SC=Cc1cc[c]cc1 | 134.4
- C-C: N#Cc1cc[c]cc1 + [CH]=CS | 117.2
- C-H: N#Cc1[c]cc(C=CS)cc1 + hydrogen atom, [H] | 114.4
- C-H: N#Cc1c[c]c(C=CS)cc1 + hydrogen atom, [H] | 111.1
- C-H: N#Cc1ccc(C=[C]S)cc1 + hydrogen atom, [H] | 104.1
- C-H: N#Cc1ccc([C]=CS)cc1 + hydrogen atom, [H] | 103.3
- C-S: [CH]=Cc1ccc(C#N)cc1 + sulfanyl radical, [SH] | 86.7
- S-H: N#Cc1ccc(C=C[S])cc1 + hydrogen atom, [H] | 78.2

## CC(Br)=C=O

- C-C: methyl radical, [CH3] + O=C=[C]Br | 91.5
- C-H: [CH2]C(Br)=C=O + hydrogen atom, [H] | 90.6
- C-Br: C[C]=C=O + bromine atom, [Br] | 64.7